Reaction enthalpies from bond strengths, computed (gas phase, 298.15 K, bond dissociation enthalpies in kJ/mol, from a machine-learned potential, ±2 kJ/mol)

N#CC(=C=O)CCF + Cl → FCCl + CC(=C=O)C#N
Broken: C-C in N#CC(=C=O)CCF 350, Cl-H in Cl 431
Formed: C-Cl in FCCl 355, C-H in CC(=C=O)C#N 391
ΔH = 781 - 746 = 35 kJ/mol